Reaction energies, calculated (isolated molecules, 298.15 K, ±2 kJ/mol):

reaction	heat of reaction (kJ/mol)	Gibbs energy of reaction (kJ/mol)	log10 K
FC(F)(F)OCCl + ClCl (chlorine) = FC(F)(F)OC(Cl)Cl + Cl (hydrogen chloride)	-101	-98	17.2
FC(F)(F)OCCl + O (water) = OCOC(F)(F)F + Cl (hydrogen chloride)	-9	-7	1.2
CC(=O)OC(O)Cl + O (water) = CC(=O)OC(O)O + Cl (hydrogen chloride)	-24	-22	3.8
CC(=O)OC(O)Cl + ClCl (chlorine) = CC(=O)OC(O)(Cl)Cl + Cl (hydrogen chloride)	-101	-98	17.2
CC(=O)OC(O)Cl = CC(=O)OC(=O)Cl + [H][H] (hydrogen)	67	28	-4.9
CC(=O)OC(O)Cl + ClCl (chlorine) = O=C(CCl)OC(O)Cl + Cl (hydrogen chloride)	-92	-89	15.6
CC(=O)OC(O)Cl + O (water) = CC(=O)O (acetic acid) + OC(O)Cl	-1	-9	1.6
CC(=O)OC(O)Cl + C (methane) = CC (ethane) + O=COC(O)Cl	46	45	-8.0
COC(=O)C=CCCO = COC(=O)C=CCC=O + [H][H] (hydrogen)	77	41	-7.2
COC(=O)C=CCCO + O (water) = CO (methanol) + O=C(O)C=CCCO	21	16	-2.8
COC(=O)C=CCCO + C (methane) = C=CCCO + COC(C)=O (methyl acetate)	21	10	-1.8
COC(=O)C=CCCO + O (water) = COC(=O)C(O)CCCO	-35	14	-2.5
COC(=O)C=CCCO + ClCl (chlorine) = O=C(C=CCCO)OCCl + Cl (hydrogen chloride)	-111	-109	19.1
COC(=O)C=CCCO + Br (hydrogen bromide) = COC(=O)C(Br)CCCO	-50	-4	0.7
COC(=O)C=CCCO + C (methane) = CC=CCCO + COC=O (methyl formate)	40	32	-5.5
COC(=O)C=CCCO + C=CC=C (1,3-butadiene) = COC(=O)C1CC=CCC1CCO	-160	-93	16.4